Computed electron affinities of radicals (isolated molecules, 298.15 K, from a machine-learned potential, ±0.02 eV)

radical: anion; electron affinity (eV)
- [CH2]C(=O)Oc1cccnc1OC: [CH2-]C(=O)Oc1cccnc1OC; 2.085
- CC(C)(C)c1ccnc(C([O])=O)c1: CC(C)(C)c1ccnc(C(=O)[O-])c1; 3.507
- [CH2]C(=O)OC=Cc1ccccc1: [CH2-]C(=O)OC=Cc1ccccc1; 2.407